Bond dissociation enthalpies (calculated, gas phase, 298.15 K, from a machine-learned potential, ±0.02 eV)

O=[N+]([O-])c1ccc(C2=CC2)cc1:

bond: radicals formed; bond dissociation enthalpy (eV)
C-N: O=[N+][O-] + [c]1ccc(C2=CC2)cc1; 3.190
C-H: O=[N+]([O-])c1ccc(C2=C[CH]2)cc1 + [H]; 3.986
C-H: O=[N+]([O-])c1ccc(C2=[C]C2)cc1 + [H]; 4.766
C-H: O=[N+]([O-])c1c[c]c(C2=CC2)cc1 + [H]; 4.958
C-H: O=[N+]([O-])c1[c]cc(C2=CC2)cc1 + [H]; 5.015
C-C: O=[N+]([O-])c1cc[c]cc1 + [C]1=CC1; 5.132

CC(C)(C)Cc1cccc(O[N+](=O)[O-])c1:

N-O: CC(C)(C)Cc1cccc([O])c1 + O=[N+][O-]; 0.782
C-C: C[C](C)C + [CH2]c1cccc(O[N+](=O)[O-])c1; 3.289
C-C: [CH3] + C[C](C)Cc1cccc(O[N+](=O)[O-])c1; 3.787
C-H: CC(C)(C)[CH]c1cccc(O[N+](=O)[O-])c1 + [H]; 3.975
C-O: CC(C)(C)Cc1c[c]ccc1 + [O][N+](=O)[O-]; 4.100
C-H: [CH2]C(C)(C)Cc1cccc(O[N+](=O)[O-])c1 + [H]; 4.434
C-C: [CH2]C(C)(C)C + O=[N+]([O-])Oc1c[c]ccc1; 4.546
C-H: CC(C)(C)Cc1[c]ccc(O[N+](=O)[O-])c1 + [H]; 4.903
C-H: CC(C)(C)Cc1c[c]cc(O[N+](=O)[O-])c1 + [H]; 4.903
C-H: CC(C)(C)Cc1[c]c(O[N+](=O)[O-])ccc1 + [H]; 4.964
C-H: CC(C)(C)Cc1cc[c]c(O[N+](=O)[O-])c1 + [H]; 4.998

CC(C)(C)C1NC(=O)C1B(O)O:

C-C: [CH3] + C[C](C)C1NC(=O)C1B(O)O; 3.767
C-C: C[C](C)C + O=C1N[CH]C1B(O)O; 3.845
C-H: CC(C)(C)C1NC(=O)[C]1B(O)O + [H]; 4.105
C-H: CC(C)(C)[C]1NC(=O)C1B(O)O + [H]; 4.230
C-H: [CH2]C(C)(C)C1NC(=O)C1B(O)O + [H]; 4.410
C-B: CC(C)(C)C1[CH]C(=O)N1 + O[B]O; 4.666
N-H: CC(C)(C)C1[N]C(=O)C1B(O)O + [H]; 4.692
O-H: CC(C)(C)C1NC(=O)C1B([O])O + [H]; 5.018
B-O: CC(C)(C)C1NC(=O)C1[B]O + [OH]; 6.534

C=CN1CCC(Br)C1:

C-Br: C=CN1C[CH]CC1 + [Br]; 2.981
C-H: C=CN1[CH]C(Br)CC1 + [H]; 3.604
C-H: C=CN1[CH]CC(Br)C1 + [H]; 3.899
C-N: [CH]=C + BrC1CC[N]C1; 4.084
C-H: C=CN1C[CH]C(Br)C1 + [H]; 4.148
C-H: C=CN1CC[C](Br)C1 + [H]; 4.196
C-H: C=[C]N1CCC(Br)C1 + [H]; 4.626
C-H: [CH]=CN1CCC(Br)C1 + [H]; 4.903

CC(=O)NCCC#N:

C-C: [CH2]NC(C)=O + [CH2]C#N; 3.386
C-C: [CH3] + N#CCCN[C]=O; 3.898
C-H: CC(=O)N[CH]CC#N + [H]; 4.127
C-H: CC(=O)NC[CH]C#N + [H]; 4.134
C-N: C[C]=O + N#CCC[NH]; 4.223
C-N: CC([NH])=O + [CH2]CC#N; 4.244
C-H: [CH2]C(=O)NCCC#N + [H]; 4.272
N-H: CC(=O)[N]CCC#N + [H]; 4.766
C-C: [CH2]CNC(C)=O + [C]#N; 5.316

CC(=O)NC1CCC(=O)C(C#N)C1:

C-H: CC(=O)NC1CCC(=O)[C](C#N)C1 + [H]; 3.757
C-C: [CH3] + N#CC1CC(N[C]=O)CCC1=O; 3.837
C-H: CC(=O)NC1C[CH]C(=O)C(C#N)C1 + [H]; 3.991
C-H: CC(=O)N[C]1CCC(=O)C(C#N)C1 + [H]; 4.118
C-N: CC([NH])=O + N#CC1C[CH]CCC1=O; 4.126
C-N: C[C]=O + N#CC1CC([NH])CCC1=O; 4.164
C-H: [CH2]C(=O)NC1CCC(=O)C(C#N)C1 + [H]; 4.273
C-H: CC(=O)NC1[CH]CC(=O)C(C#N)C1 + [H]; 4.282
C-H: CC(=O)NC1[CH]C(C#N)C(=O)CC1 + [H]; 4.356
N-H: CC(=O)[N]C1CCC(=O)C(C#N)C1 + [H]; 4.646
C-C: CC(=O)NC1C[CH]C(=O)CC1 + [C]#N; 4.699

C#CCC=Cc1cccc(CC(C)=O)c1:

C-C: C#CCC=Cc1cccc([CH2])c1 + C[C]=O; 3.123
C-H: C#C[CH]C=Cc1cccc(CC(C)=O)c1 + [H]; 3.267
C-H: C#CCC=Cc1cccc([CH]C(C)=O)c1 + [H]; 3.666
C-C: C#CCC=Cc1cccc(C[C]=O)c1 + [CH3]; 3.695
C-C: C#C[CH2] + [CH]=Cc1cccc(CC(C)=O)c1; 3.907
C-H: C#CCC=Cc1cccc(CC([CH2])=O)c1 + [H]; 4.184
C-C: C#CCC=Cc1c[c]ccc1 + [CH2]C(C)=O; 4.214
C-H: C#CCC=[C]c1cccc(CC(C)=O)c1 + [H]; 4.548
C-C: [C]#C + [CH2]C=Cc1cccc(CC(C)=O)c1; 4.590
C-H: C#CC[C]=Cc1cccc(CC(C)=O)c1 + [H]; 4.749
C-H: C#CCC=Cc1[c]c(CC(C)=O)ccc1 + [H]; 4.881
C-H: C#CCC=Cc1c[c]cc(CC(C)=O)c1 + [H]; 4.885
C-H: C#CCC=Cc1cc[c]c(CC(C)=O)c1 + [H]; 4.901
C-H: C#CCC=Cc1[c]ccc(CC(C)=O)c1 + [H]; 4.914
C-C: [CH]=CCC#C + CC(=O)Cc1c[c]ccc1; 5.108
C-H: [C]#CCC=Cc1cccc(CC(C)=O)c1 + [H]; 5.785

C(=CC1CCCCC1)c1ncc[nH]1:

C-H: C(=Cc1ncc[nH]1)[C]1CCCCC1 + [H]; 3.439
N-H: C1=CN=C(C=CC2CCCCC2)[N]1 + [H]; 3.820
C-H: [CH]1CCCC(C=Cc2ncc[nH]2)C1 + [H]; 4.291
C-H: [CH]1CCC(C=Cc2ncc[nH]2)CC1 + [H]; 4.296
C-H: [CH]1CCCCC1C=Cc1ncc[nH]1 + [H]; 4.331
C-C: [CH]=Cc1ncc[nH]1 + [CH]1CCCCC1; 4.360
C-H: [C](=CC1CCCCC1)c1ncc[nH]1 + [H]; 4.630
C-H: [C](=Cc1ncc[nH]1)C1CCCCC1 + [H]; 4.666
C-H: [c]1c[nH]c(C=CC2CCCCC2)n1 + [H]; 5.086
C-H: [c]1cnc(C=CC2CCCCC2)[nH]1 + [H]; 5.204
C-C: [CH]=CC1CCCCC1 + [c]1ncc[nH]1; 5.353